A distorted molecule: calculated positions (Å) and forces (eV/Å, ±0.009); atoms in the order of the SMILES, hydrogens last

**OB(O)/C=C/C=N/c1ccncc1**

Energy above the relaxed shape: 3.341 eV

22
positions, forces
O -2.885 2.952 -2.154 -1.468 2.327 -0.170
B -2.174 2.062 -2.880 0.915 -1.348 4.803
O -2.401 1.848 -4.099 -0.647 -0.445 -6.300
C -1.195 0.931 -2.194 -3.071 4.666 2.760
C -1.040 0.944 -0.857 -1.771 3.889 -0.006
C -0.166 0.186 -0.134 2.289 -3.898 -2.022
N 0.057 0.161 1.089 -3.728 4.158 0.350
C 0.818 -0.679 1.647 8.644 -5.213 4.091
C 0.878 -2.107 1.437 -3.079 0.108 -3.605
C 1.808 -3.040 1.875 -1.570 2.838 0.289
N 2.672 -2.566 2.708 2.916 -2.852 2.521
C 2.726 -1.352 3.106 1.810 5.516 0.187
C 2.048 -0.276 2.465 -4.244 -3.893 -0.865
H -3.536 3.554 -2.669 1.887 -1.785 1.331
H -2.920 2.492 -4.598 0.111 -0.358 0.254
H -0.746 0.239 -2.732 2.039 -3.168 -2.606
H -1.428 1.779 -0.223 -0.358 -0.641 -0.865
H 0.402 -0.547 -0.744 0.004 0.109 0.023
H 0.139 -2.461 0.650 0.490 0.248 1.213
H 1.776 -4.088 1.744 -0.122 -0.775 -0.660
H 3.544 -0.895 3.868 -1.677 -1.931 -1.522
H 1.999 0.677 2.831 0.630 2.445 0.798